## Conformers of CC(=O)O/C=C/C=C\C=C\O (computed, isolated molecules, atoms numbered as in the SMILES, hydrogens last, ±0.1 kcal/mol)

| conformer | shape | ΔE (kcal/mol) |
| --- | --- | --- |
| 1 | C1-C2-O4-C5 180°; C2-O4-C5-C6 -180°; C5-C6-C7-C8 -180°; C7-C8-C9-C10 180°; C9-C10-O11-H21 0° | 0.00 |
| 2 | C1-C2-O4-C5 -180°; C2-O4-C5-C6 -180°; C5-C6-C7-C8 -180°; C7-C8-C9-C10 -180°; C9-C10-O11-H21 180° | 0.90 |
| 3 | C1-C2-O4-C5 -177°; C2-O4-C5-C6 -156°; C5-C6-C7-C8 -37°; C7-C8-C9-C10 175°; C9-C10-O11-H21 1° | 2.59 |
| 4 | C1-C2-O4-C5 -180°; C2-O4-C5-C6 -1°; C5-C6-C7-C8 -180°; C7-C8-C9-C10 -180°; C9-C10-O11-H21 0° | 2.85 |